Bond dissociation enthalpy by substituent, computed (isolated molecules, 298.15 K, ±0.6 kcal/mol):

| substituent | molecule | product | bond dissociation enthalpy (kcal/mol) |
| --- | --- | --- | --- |
| tert-butyl | CC(C)(C)COc1cccc(S(C)(=O)=O)c1 | CC(C)(C)COc1[c]ccc(S(C)(=O)=O)c1 + [H] | 113.5 |
| isopropyl | CC(C)COc1cccc(S(C)(=O)=O)c1 | CC(C)COc1[c]ccc(S(C)(=O)=O)c1 + [H] | 113.5 |
| methoxy | COCOc1cccc(S(C)(=O)=O)c1 | COCOc1[c]ccc(S(C)(=O)=O)c1 + [H] | 113.8 |
| fluoro | CS(=O)(=O)c1cccc(OCF)c1 | CS(=O)(=O)c1cc[c]c(OCF)c1 + [H] | 114.2 |
| phenyl | CS(=O)(=O)c1cccc(OCc2ccccc2)c1 | CS(=O)(=O)c1cc[c]c(OCc2ccccc2)c1 + [H] | 114.9 |